Geometry of NC(=O)N(C(=O)O)c1cccs1, C6H6N2O3S, computed (isolated molecules, Å, at the energy minimum):

18
C6H6N2O3S
C 0.608 -1.345 0.642
N -0.618 0.781 0.234
H -0.199 -1.837 1.163
C 0.509 -0.070 0.162
H -2.289 2.273 0.626
H 2.175 -2.905 0.692
C -1.610 0.725 -0.745
C 2.717 -1.051 -0.269
C 1.885 -1.912 0.391
C -0.652 1.689 1.346
O -1.707 2.473 1.402
S 1.968 0.451 -0.589
H -0.626 -0.791 -1.739
H 3.736 -1.219 -0.574
H -2.125 -0.232 -2.432
O -2.604 1.446 -0.714
O 0.244 1.690 2.138
N -1.410 -0.167 -1.732

Rotational constants (GHz): 1.420, 0.667, 0.544